Tautomers, calculated (gas phase, 298.15 K, from a machine-learned potential, ±0.02 eV)

{"tautomer_a": "CC(C)C=C(O)Cc1ccccc1", "tautomer_b": "CC(C)CC(=O)Cc1ccccc1", "delta_h_a_to_b_ev": -0.489, "delta_g_a_to_b_ev": -0.478, "b_at_equilibrium": ">99"}
{"tautomer_a": "CC(C)CC(O)=Cc1ccccc1", "tautomer_b": "CC(C)CC(=O)Cc1ccccc1", "delta_h_a_to_b_ev": -0.332, "delta_g_a_to_b_ev": -0.338, "b_at_equilibrium": ">99"}